# Computed isomers of C3H4BrNO4 (gas phase, 298.15 K, ±1.7 kJ/mol)

isomer: enthalpy above the lowest of these (kJ/mol)
- O=C(O)N[C@@H](Br)C(=O)O: 0.0
- COC(=O)N(Br)C(=O)O: 135.7
- O=C(O)[C@@H](CBr)[N+](=O)[O-]: 355.4
- O=C(C[N+](=O)[O-])OCBr: 403.4